Conformers (calculated, gas phase, atoms numbered as in the SMILES, hydrogens last, ±0.1 kcal/mol)

CC(C)[C@H]1CCC[C@H]2CC[C@@H]21:

| conformer | shape | ΔE (kcal/mol) |
| --- | --- | --- |
| 1 | C1-C2-C4-C5 55°; C2 on C4 equatorial; C9 on C8 equatorial; C10 on C11 equatorial | 0.00 |
| 2 | C1-C2-C4-C5 167°; C2 on C4 equatorial; C9 on C8 equatorial; C10 on C11 equatorial | 0.25 |
| 3 | C1-C2-C4-C5 -55°; C2 on C4 equatorial; C9 on C8 equatorial; C10 on C11 equatorial | 0.77 |
| 4 | C1-C2-C4-C5 68° | 4.08 |
| 5 | C1-C2-C4-C5 -59° | 4.43 |

CC(C)[C@H]1CCC[C@@H]2CC[C@H]21:

| conformer | shape | ΔE (kcal/mol) |
| --- | --- | --- |
| 1 | C1-C2-C4-C5 37°; C2 on C4 axial; C9 on C8 equatorial; C10 on C11 equatorial | 0.00 |
| 2 | C1-C2-C4-C5 47° | 2.15 |
| 3 | C1-C2-C4-C5 162°; C2 on C4 axial; C9 on C8 equatorial; C10 on C11 equatorial | 3.23 |
| 4 | C1-C2-C4-C5 68° | 3.96 |
| 5 | C1-C2-C4-C5 -66° | 4.24 |

C=CCCC[Si](C)(C)C:

| conformer | shape | ΔE (kcal/mol) |
| --- | --- | --- |
| 1 | C1-C2-C3-C4 117°; C2-C3-C4-C5 179°; C3-C4-C5-Si6 179°; C4-C5-Si6-C7 -59° | 0.00 |
| 2 | C1-C2-C3-C4 -119°; C2-C3-C4-C5 65°; C3-C4-C5-Si6 178°; C4-C5-Si6-C7 179° | 0.02 |
| 3 | C1-C2-C3-C4 0°; C2-C3-C4-C5 180°; C3-C4-C5-Si6 -180°; C4-C5-Si6-C7 -180° | 0.30 |
| 4 | C1-C2-C3-C4 114°; C2-C3-C4-C5 64°; C3-C4-C5-Si6 177°; C4-C5-Si6-C7 60° | 0.55 |
| 5 | C1-C2-C3-C4 -125°; C2-C3-C4-C5 62°; C3-C4-C5-Si6 70°; C4-C5-Si6-C7 43° | 0.78 |